Electron affinities of radicals (calculated, isolated molecules, 298.15 K, machine-learned potential, ±0.5 kcal/mol)

radical: anion | electron affinity (kcal/mol)
CC[CH]C(=O)NCC=O: CC[CH-]C(=O)NCC=O | 39.5
CCCC(=O)[N]CC=O: CCCC(=O)[N-]CC=O | 73.2
CCCC(=O)N[CH]C=O: CCCC(=O)N[CH-]C=O | 43.5
CC[CH]C(=O)NCCO: CC[CH-]C(=O)NCCO | 42.5
CCCC(=O)[N]CCO: CCCC(=O)[N-]CCO | 71.2
CCCC(=O)NCC[O]: CCCC(=O)NCC[O-] | 58.1
CC[CH]C(=O)NCN: CC[CH-]C(=O)NCN | 36.7
CCCC(=O)[N]CN: CCCC(=O)[N-]CN | 65.5
CCCC(=O)NC[NH]: CCCC(=O)NC[NH-] | 32.1
CC[CH]C(=O)NCN(C)C: CC[CH-]C(=O)NCN(C)C | 32.9
CCCC(=O)[N]CN(C)C: CCCC(=O)[N-]CN(C)C | 63.8
CC[CH]C(=O)NCO: CC[CH-]C(=O)NCO | 40.5
CCCC(=O)[N]CO: CCCC(=O)[N-]CO | 70.0
CCCC(=O)NC[O]: CCCC(=O)NC[O-] | 58.4
CC[CH]C(=O)NCS(C)(=O)=O: CC[CH-]C(=O)NCS(C)(=O)=O | 49.3
CCCC(=O)[N]CS(C)(=O)=O: CCCC(=O)[N-]CS(C)(=O)=O | 81.2
CCCC(=O)N[CH]S(C)(=O)=O: CCCC(=O)N[CH-]S(C)(=O)=O | 46.8
[CH2]S(=O)(=O)CNC(=O)CCC: [CH2-]S(=O)(=O)CNC(=O)CCC | 58.4
CC[CH]C(=O)NC[N+](=O)[O-]: CC[CH-]C(=O)NC[N+](=O)[O-] | 45.9
CCCC(=O)[N]C[N+](=O)[O-]: CCCC(=O)[N-]C[N+](=O)[O-] | 80.7
CC[CH]C(=O)NCc1ccc(C(F)(F)F)cc1: CC[CH-]C(=O)NCc1ccc(C(F)(F)F)cc1 | 41.8
CCCC(=O)[N]Cc1ccc(C(F)(F)F)cc1: CCCC(=O)[N-]Cc1ccc(C(F)(F)F)cc1 | 73.5